## Computed bonds broken and formed (isolated molecules, 298.15 K, bond dissociation enthalpies in kJ/mol, from a machine-learned potential, ±2 kJ/mol)

CCN1CCOC(C)C1 + hydrogen chloride (Cl) → CCN1CC(C)OC(Cl)C1 + hydrogen ([H][H]): ΔH 53.7 kJ/mol
  broken: C-H in CCN1CCOC(C)C1 406.2, Cl-H in hydrogen chloride (Cl) 431.1
  formed: C-Cl in CCN1CC(C)OC(Cl)C1 348.2, H-H in hydrogen ([H][H]) 435.4

CCN1CCOCC1 + bromine (BrBr) → hydrogen bromide (Br) + BrCCN1CCOCC1: ΔH -43.0 kJ/mol
  broken: H-C in CCN1CCOCC1 423.0, Br-Br in bromine (BrBr) 192.5
  formed: H-Br in hydrogen bromide (Br) 364.7, C-Br in BrCCN1CCOCC1 293.8

CN(C)N1CCOCC1 + methane (C) → CC1CN(N(C)C)CCO1 + hydrogen ([H][H]): ΔH 33.0 kJ/mol
  broken: C-H in CN(C)N1CCOCC1 407.4, C-H in methane (C) 438.0
  formed: C-C in CC1CN(N(C)C)CCO1 377.0, H-H in hydrogen ([H][H]) 435.4